**Electron affinities of radicals, computed (gas phase, 298.15 K, from a machine-learned potential, ±0.03 eV)**

radical: anion, electron affinity (eV)
O=C(CC1CCCCC(CC2CCCC[N]2)SC1)c1ccco1: O=C(CC1CCCCC(CC2CCCC[N-]2)SC1)c1ccco1, 1.216
O=C(CC1CCC2CCCCC2C1)[C]1CCCCC1: O=C(CC1CCC2CCCCC2C1)[C-]1CCCCC1, 1.704
O=C([CH]C1CCC2CCCCC2C1)C1CCCCC1: O=C([CH-]C1CCC2CCCCC2C1)C1CCCCC1, 1.881
O=C([CH]C1CCCCC(CC2CCCCN2)SC1)c1ccco1: O=C([CH-]C1CCCCC(CC2CCCCN2)SC1)c1ccco1, 2.370